## Conformers, calculated (isolated molecules, atoms numbered as in the SMILES, hydrogens last, ±0.004 eV)

### S[C@@]12CNCCC[C@H]1CC[C@@H]1OCN[C@@H]12

conformer,shape,ΔE (eV)
1,H16-S1-C2-C3 163°; S1 on C2 axial; C3 on C2 equatorial; C7 on C8 equatorial; O12 on C11 equatorial; N14 on C15 axial,0.000
2,H16-S1-C2-C3 41°,0.013
3,H16-S1-C2-C3 62°; S1 on C2 axial; C3 on C2 equatorial; C7 on C8 equatorial; O12 on C11 equatorial; N14 on C15 axial,0.017
4,H16-S1-C2-C3 48°,0.055
5,H16-S1-C2-C3 -175°; S1 on C2 axial; C3 on C2 equatorial; C7 on C8 equatorial; O12 on C11 equatorial; N14 on C15 axial,0.057

### S[C@@H]1[C@H]2CC[C@@H]12

conformer,shape,ΔE (eV)
1,H7-S1-C2-C3 140°,0.000
2,H7-S1-C2-C3 36°,0.101

### S[C@H]1[C@H]2CC[C@@H]12

conformer,shape,ΔE (eV)
1,H7-S1-C2-C3 70°,0.000
2,H7-S1-C2-C3 -39°,0.072